Calculated reaction enthalpies from bond strengths (isolated molecules, 298.15 K, bond dissociation enthalpies in kJ/mol, ±3 kJ/mol):

C=CCCC(=C=O)c1ccc(C(F)(F)F)cc1 + ClCl (chlorine) -> O=C=C(CCl)c1ccc(C(F)(F)F)cc1 + C=CCCl
Broken: C-C in C=CCCC(=C=O)c1ccc(C(F)(F)F)cc1 274.0, Cl-Cl in ClCl (chlorine) 242.0
Formed: C-Cl in O=C=C(CCl)c1ccc(C(F)(F)F)cc1 308.6, C-Cl in C=CCCl 290.4
ΔH = 516.0 - 599.0 = -83.0 kJ/mol